Calculated positions (Å), relaxed molecules. Atoms in no particular order

{"atoms": ["C", "C", "N", "H", "N", "F", "O", "C", "H", "H", "H", "H", "F", "C", "F"],
 "positions": [[1.484, 1.58, 0.132], [-0.846, 0.235, -1.419], [-1.179, 0.129, -2.521], [0.623, -2.213, 0.211], [-0.388, -2.228, 0.193], [1.054, 2.313, 1.163], [0.952, 0.341, 0.14], [-0.93, -0.997, 0.716], [-0.93, 1.154, 0.469], [-0.647, -0.893, 1.762], [-2.018, -1.032, 0.666], [-0.679, -2.381, -0.763], [1.183, 2.254, -0.975], [-0.473, 0.28, 0.005], [2.792, 1.458, 0.219]]}

Bonds of each atom but hydrogen, with their lengths:
C1: F6 1.336, O7 1.348, F13 1.331, F15 1.317
C2: N3 1.156, C14 1.473
N3: C2 1.156
N5: H4 1.011, C8 1.443, H12 1.011
F6: C1 1.336
O7: C1 1.348, C14 1.433
C8: N5 1.443, H10 1.089, H11 1.090, C14 1.531
F13: C1 1.331
C14: C2 1.473, O7 1.433, C8 1.531, H9 1.090
F15: C1 1.317

Triple bond: C2#N3

SMILES: N#C[C@@H](CN)OC(F)(F)F

Atoms in the order of the SMILES: N3, C2, C14, C8, N5, O7, C1, F6, F15, F13

---

{"atoms": ["O", "H", "H", "C", "S", "H", "S", "C", "C", "C", "C", "O", "H", "H", "H", "H", "O", "C", "H", "H", "H", "O", "C", "C", "C"],
 "positions": [[1.191, 0.913, -2.773], [-0.999, -0.711, -0.585], [-0.33, 1.107, 2.585], [1.273, 1.514, 0.3], [0.344, -0.201, -2.457], [1.776, -0.537, -0.211], [0.69, -2.252, 1.804], [-1.115, -0.113, -3.438], [0.512, -0.568, 1.513], [-0.058, -2.132, 3.339], [-0.107, 0.051, 2.566], [0.865, -1.533, -2.518], [-0.171, -3.007, 3.956], [1.624, 1.803, 1.286], [-1.765, -0.941, -3.173], [-0.775, -0.207, -4.467], [-1.892, 1.83, -1.006], [-0.431, -0.85, 3.618], [-0.916, -0.557, 4.536], [-1.6, 0.844, -3.269], [1.985, 1.811, -0.465], [0.04, 2.218, 0.058], [0.936, 0.023, 0.2], [-0.248, 0.049, -0.782], [-0.828, 1.446, -0.616]]}

Bonds of each atom but hydrogen, with their lengths:
O1: S5 1.435
C4: H14 1.086, H21 1.086, O22 1.440, C23 1.532
S5: O1 1.435, C8 1.760, O12 1.432, C24 1.794
S7: C9 1.718, C10 1.712
C8: S5 1.760, H15 1.085, H16 1.088, H20 1.086
C9: S7 1.718, C11 1.369, C23 1.501
C10: S7 1.712, H13 1.077, C18 1.364
C11: H3 1.079, C9 1.369, C18 1.422
O12: S5 1.432
O17: C25 1.197
C18: C10 1.364, C11 1.422, H19 1.079
O22: C4 1.440, C25 1.343
C23: C4 1.532, H6 1.090, C9 1.501, C24 1.538
C24: H2 1.086, S5 1.794, C23 1.538, C25 1.522
C25: O17 1.197, O22 1.343, C24 1.522

Double bonds: O1=S5, S5=O12, O17=C25
Aromatic bonds: S7:C9, S7:C10, C9:C11, C10:C18, C11:C18

SMILES: CS(=O)(=O)[C@@H]1C(=O)OC[C@H]1c1cccs1

Atoms in the order of the SMILES: C8, S5, O12, O1, C24, C25, O17, O22, C4, C23, C9, C11, C18, C10, S7